Distorted molecules: calculated forces (kJ/mol/Å, ±0.9) and positions (Å); atoms in the order of the SMILES, hydrogens last

COC(=O)c1ccc(P(C)C)cc1

Energy above the relaxed shape: 651.7 kJ/mol

atom	Fx (kJ/mol/Å)	Fy (kJ/mol/Å)	Fz (kJ/mol/Å)	x (Å)	y (Å)	z (Å)
C1	202.0	255.2	-365.3	-2.630	-4.435	-0.004
O2	-5.5	-14.6	24.4	-2.096	-3.061	0.137
C3	45.9	158.2	-33.0	-0.733	-2.940	0.139
O4	-71.0	-21.4	8.4	0.075	-3.828	0.065
C5	-1731.2	-479.4	7.3	-0.277	-1.398	0.199
C6	1698.8	568.0	131.6	0.852	-1.078	0.234
C7	47.1	-830.0	-77.7	1.446	0.453	0.406
C8	-476.9	108.6	175.8	0.526	1.315	0.236
P9	-101.6	183.2	20.6	0.782	2.973	0.581
C10	458.9	15.4	48.5	2.492	2.915	0.293
C11	-310.9	366.9	601.6	0.282	3.552	-1.081
C12	-313.9	-394.7	-141.9	-0.873	0.952	0.381
C13	1072.8	512.8	28.4	-1.483	-0.450	0.335
H14	98.2	-247.9	480.0	-2.305	-4.962	0.747
H15	-123.9	-23.0	-91.5	-1.901	-4.841	-0.720
H16	-6.0	58.6	-40.9	-3.690	-4.517	-0.153
H17	-122.0	37.3	-11.1	1.720	-1.792	0.232
H18	21.7	17.2	-15.9	2.496	0.526	0.581
H19	-132.0	60.6	-226.1	3.090	2.518	1.267
H20	-84.2	108.3	205.5	2.883	2.368	-0.690
H21	16.1	-49.1	-31.6	2.809	3.979	0.275
H22	-164.3	-59.0	6.2	-0.768	3.551	-1.129
H23	322.8	-395.9	-554.1	0.605	2.913	-1.687
H24	140.0	173.0	-114.1	0.389	4.585	-1.002
H25	-8.7	-0.7	21.5	-1.573	1.778	0.330
H26	-471.9	-108.0	-56.8	-2.409	-0.655	0.119

C=CC[C@@H](CC=O)Cc1ccc(OC)cc1

Energy above the relaxed shape: 254.2 kJ/mol

atom	Fx (kJ/mol/Å)	Fy (kJ/mol/Å)	Fz (kJ/mol/Å)	x (Å)	y (Å)	z (Å)
C1	38.7	136.9	421.3	-3.765	-2.411	-0.639
C2	-442.7	-347.4	245.2	-2.759	-1.629	-0.114
C3	133.0	623.4	-141.9	-1.637	-1.232	-0.810
C4	-84.6	-61.4	207.6	-0.295	-1.668	-0.361
C5	183.8	-190.9	-410.8	-0.199	-3.111	-0.585
C6	-326.4	-346.0	-333.7	0.924	-3.824	0.069
O7	391.0	244.8	467.1	1.522	-3.353	0.920
C8	9.3	347.8	-225.2	0.821	-0.961	-0.975
C9	-38.5	73.2	-120.1	0.940	0.514	-0.513
C10	-92.4	247.5	-145.8	1.451	0.793	0.744
C11	-164.7	68.5	-191.5	1.550	2.089	1.250
C12	180.2	2.8	139.7	1.015	3.170	0.445
O13	-171.6	-27.4	-288.5	1.163	4.473	0.924
C14	145.2	-349.7	18.6	1.619	4.783	2.182
C15	205.4	-550.3	426.4	0.549	2.983	-0.889
C16	-38.4	11.3	-8.6	0.534	1.623	-1.336
H17	8.7	-59.5	-279.1	-3.862	-2.659	-1.616
H18	73.0	51.9	-55.7	-4.580	-2.787	0.024
H19	13.0	6.5	-94.4	-2.807	-1.484	0.993
H20	43.0	-57.5	-103.1	-1.848	-1.293	-1.854
H21	39.9	-245.9	-21.8	-1.670	0.003	-0.689
H22	7.6	18.7	-60.4	-0.262	-1.548	0.751
H23	-84.5	67.2	206.9	0.055	-3.354	-1.748
H24	-113.9	-75.6	31.9	-1.100	-3.628	-0.412
H25	-18.6	104.4	-5.4	1.094	-4.927	-0.227
H26	14.1	-52.7	124.4	0.682	-0.873	-2.108
H27	111.3	-66.7	20.9	1.741	-1.434	-0.788
H28	101.9	-248.5	192.4	1.698	0.017	1.333
H29	24.8	27.1	31.9	1.875	2.230	2.256
H30	-11.3	190.0	24.9	1.592	5.807	2.303
H31	-21.0	60.1	49.2	2.652	4.375	2.225
H32	-25.2	22.9	52.0	1.048	4.233	2.919
H33	-139.1	367.1	-277.9	0.290	3.759	-1.420
H34	49.3	7.5	103.4	0.130	1.431	-2.365

C[S@@](=O)NC(=O)NOC(F)(F)F

Energy above the relaxed shape: 92.5 kJ/mol

atom	Fx (kJ/mol/Å)	Fy (kJ/mol/Å)	Fz (kJ/mol/Å)	x (Å)	y (Å)	z (Å)
C1	-1.2	0.9	0.6	-2.319	-1.086	1.387
S2	4.8	2.6	-5.1	-0.758	-0.686	2.175
O3	-0.5	-0.9	0.6	-0.119	-1.971	2.462
N4	-5.0	-2.2	7.7	-0.103	-0.040	0.736
C5	-0.4	-1.3	-24.3	1.008	0.762	0.850
O6	2.3	1.8	7.4	1.412	1.260	1.868
N7	-26.7	-1.4	-52.5	1.635	1.086	-0.372
O8	-11.8	-105.7	-86.0	1.447	0.118	-1.391
C9	142.5	960.9	905.8	0.913	0.621	-2.609
F10	-53.8	-136.0	-64.0	1.734	1.674	-2.966
F11	-90.1	-607.0	-586.8	0.790	-0.212	-3.407
F12	39.6	-114.4	-97.0	-0.252	1.281	-2.259
H13	0.5	-0.3	0.0	-2.807	-0.174	1.054
H14	-0.1	-0.8	-1.1	-2.129	-1.766	0.559
H15	-0.6	-0.1	0.2	-2.915	-1.590	2.142
H16	2.1	3.2	0.7	-0.183	-0.596	-0.104
H17	-1.7	0.7	-6.5	2.630	1.207	-0.234